Computed isomers (gas phase, 298.15 K)

C7H12O (±0.008 eV)

isomer: enthalpy above the lowest of these (eV)
CC(=O)C[C@H]1C[C@@H]1C: 0.000
CC(=O)C[C@H]1C[C@H]1C: 0.046

C12H12N4O7S (±0.015 eV)

C#C[C@H]1CO[C@H](C(=O)OC(=O)OC)N1C(=O)OCCc1nnns1: 0.000
C#C[C@H]1CO[C@@H](C(=O)OC(=O)OC)N1C(=O)OCCc1nnns1: 0.076

C8H16N2O2 (±0.02 eV)

C=C[C@H](OC(=O)CCN)N(C)C: 0.000
CN(C)[C@H]1COC(=O)[C@@H]1N(C)C: 0.088
CC[C@H]1CCC[C@@H](N[N+](=O)[O-])C1: 1.908
CN(C)[C@H]1CCCC[C@@H]1[N+](=O)[O-]: 1.959
CN(C)[C@H]1CCC[C@H]([N+](=O)[O-])C1: 1.971
CN(C)[C@@H]1CC[C@H]([N+](=O)[O-])CC1: 1.991

C8H14O2S (±0.009 eV)

CC/C=C/[C@H]1C[C@H]1S(C)(=O)=O: 0.000
CC/C=C/[C@H]1C[C@@H]1S(C)(=O)=O: 0.001
CC/C=C\[C@H]1C[C@@H]1S(C)(=O)=O: 0.001
CC/C=C\[C@H]1C[C@H]1S(C)(=O)=O: 0.060

C11H9ClN2O2 (±0.03 eV)

O=C(O)Cc1cc(-c2ccc(Cl)cc2)[nH]n1: 0.000
O=CN(Cc1ccccc1Cl)c1ncco1: 0.659

C16H26BNO5 (±0.014 eV)

C#C[C@]12OC[C@H](N(C)C)[C@H]1[C@]2(B(O)O)C(C)(C)[C@H](CO)C(C)=O: 0.000
C#C[C@]12OC[C@H](N(C)C)[C@H]1[C@@]2(B(O)O)C(C)(C)[C@H](CO)C(C)=O: 0.266